# Conformers of C[S@@](=O)[C@@H](N)C(=O)NCc1ccc([N+](=O)[O-])cc1 (computed, gas phase, atoms numbered as in the SMILES, hydrogens last, from a machine-learned potential, ±0.004 eV)

conformer: shape | ΔE (eV)
1: C1-S2-C4-N5 64°; S2-C4-N5-H23 115°; S2-C4-C6-O7 -120°; C4-C6-N8-C9 -168°; C6-N8-C9-C10 71°; hydrogen bond N5-H···O7 2.12 Å; hydrogen bond N8-H···O3 2.00 Å | 0.000
2: C1-S2-C4-N5 64°; S2-C4-N5-H23 -121°; S2-C4-C6-O7 -125°; C4-C6-N8-C9 -172°; C6-N8-C9-C10 78°; hydrogen bond N5-H···O7 2.11 Å; hydrogen bond N8-H···O3 1.95 Å | 0.008
3: C1-S2-C4-N5 62°; S2-C4-N5-H23 124°; S2-C4-C6-O7 -132°; C4-C6-N8-C9 -179°; C6-N8-C9-C10 -90°; hydrogen bond N5-H···O7 2.10 Å; hydrogen bond N8-H···O3 1.95 Å | 0.022
4: C1-S2-C4-N5 -75°; S2-C4-N5-H23 -24°; S2-C4-C6-O7 62°; C4-C6-N8-C9 173°; C6-N8-C9-C10 -81°; hydrogen bond N5-H···O3 2.05 Å; hydrogen bond N8-H···N5 2.16 Å | 0.056
5: C1-S2-C4-N5 -172°; S2-C4-N5-H23 -63°; S2-C4-C6-O7 120°; C4-C6-N8-C9 171°; C6-N8-C9-C10 -77°; hydrogen bond N8-H···O3 1.95 Å | 0.066